Tautomers (calculated, gas phase, 298.15 K, from a machine-learned potential, ±0.016 eV)

| tautomer A | tautomer B | ΔH (A to B) (eV) | ΔG (A to B) (eV) |
| --- | --- | --- | --- |
| propanal (CCC=O) | CC=CO | 0.386 | 0.367 |
| CP(C)CC=S | CP(C)C=CS | -0.025 | -0.030 |
| CC(C(=O)O)=C(N)O | CC(C(N)=O)C(=O)O | -0.256 | -0.286 |
| CC(C(=N)O)C(=O)O | CC(C(N)=O)C(=O)O | -0.569 | -0.577 |
| CC(C(=N)O)=C(O)O | CC(C(N)=O)C(=O)O | -1.011 | -1.045 |
| CC(C(N)=O)=C(O)O | CC(C(N)=O)C(=O)O | -0.336 | -0.346 |
| CN(C)C(O)=CF | CN(C)C(=O)CF | -0.986 | -1.041 |